## Isomers (calculated, gas phase, 298.15 K)

### C12H21FOS (±0.011 eV)

isomer: relative enthalpy (eV)
CO[C@@]12CSCCC[C@]1(F)CCC[C@H]2C: 0.000
CO[C@@]12CSCCC[C@@]1(F)CCC[C@@H]2C: 0.015
CO[C@@]12CSCCC[C@]1(F)CCC[C@@H]2C: 0.105
CO[C@@]12CSCCC[C@@]1(F)CCC[C@H]2C: 0.176

### C14H18N2O (±0.03 eV)

CC(=O)Nc1cc2cccc(C(C)(C)C)c2[nH]1: 0.000
CC(=O)Nc1ccc2c(C(C)(C)C)c[nH]c2c1: 0.061
CC(C)(C)CNC(=O)Cc1ccc(C#N)cc1: 0.433
CC(=O)N[C@@H]1C=CCC[C@H]1c1ccc(N)cc1: 0.633
O=C(c1ncccn1)C1C[C@@H]2CCCC[C@H]2C1: 1.065
CCOCC(C)(C)c1ccc2ncncc2c1: 1.211
C=C[C@@H](N/C=C/c1ccc(C)cc1)NC(C)=O: 1.543
CO/C(CC(C)C)=N/Cc1ccc(C#N)cc1: 1.601
C=C[C@@H](Cc1ccccc1)N/C=C\NC(C)=O: 1.749
C=C[C@@]12CCCCC[C@@H]1c1ncn(C=O)c1C2: 1.850
COc1ccc([C@@](N)(C#N)CC2CCC2)cc1: 2.451
CN(c1cccc2conc12)C1CCCCC1: 2.773

### C14H17N5O3S2 (±0.015 eV)

O=C(Nc1cccnc1)[C@@H]1CC[C@@H](S(=O)(=O)c2nncs2)CCN1: 0.000
O=C(Nc1cccnc1)[C@@H]1CC[C@H](S(=O)(=O)c2nncs2)CCN1: 0.049